**Calculated bond lengths and angles (isolated molecules, atoms numbered as in the SMILES, hydrogens last)**

**CC(=O)N1CCN(C#N)CC1**

bond,length (Å)
C1-C2,1.511
C2=O3,1.219
C2-N4,1.371
N4-C5,1.449
C5-C6,1.518
C6-N7,1.466
N7-C8,1.341
C8#N9,1.162
N7-C10,1.469
C10-C11,1.514
C11-N4,1.452

angle,value (degrees)
C1-C2-O3,121.3
C1-C2-N4,117.2
O3-C2-N4,121.5
C2-N4-C5,125.1
C2-N4-C11,119.1
C5-N4-C11,114.3
N4-C5-C6,110.0
C5-C6-N7,108.8
C6-N7-C8,115.0
C6-N7-C10,113.1
C8-N7-C10,115.4
N7-C8-N9,178.0
N7-C10-C11,108.8
C10-C11-N4,109.9

**CC(=O)N1CCN(C(C)(C)C)CC1**

bond,length (Å)
C1-C2,1.512
C2=O3,1.221
C2-N4,1.366
N4-C5,1.452
C5-C6,1.516
C6-N7,1.459
N7-C8,1.483
C8-C9,1.529
C8-C10,1.532
C8-C11,1.529
N7-C12,1.456
C12-C13,1.520
C13-N4,1.449

angle,value (degrees)
C1-C2-O3,120.9
C1-C2-N4,117.2
O3-C2-N4,121.9
C2-N4-C5,119.0
C2-N4-C13,124.6
C5-N4-C13,114.2
N4-C5-C6,110.4
C5-C6-N7,110.2
C6-N7-C8,114.7
C6-N7-C12,107.9
C8-N7-C12,114.6
N7-C8-C9,108.7
N7-C8-C10,113.4
N7-C8-C11,108.7